Relaxed molecules: calculated positions (Å); atoms in the order of the SMILES, hydrogens last

Positions:
C1 4.974 0.887 1.292
O2 4.059 1.406 0.346
C3 2.751 1.074 0.507
C4 2.261 0.276 1.535
C5 0.896 0.004 1.601
C6 0.013 0.514 0.659
C7 -1.455 0.164 0.733
N8 -2.282 1.270 0.253
C9 -1.708 -1.078 -0.119
O10 -1.544 -2.203 0.306
N11 -2.086 -0.811 -1.408
C12 -2.553 -1.858 -2.217
N13 -4.019 -2.200 -1.938
O14 -4.632 -1.527 -1.132
O15 -4.461 -3.136 -2.580
C16 0.521 1.311 -0.372
C17 1.873 1.592 -0.446
H18 5.951 1.246 0.988
H19 4.749 1.249 2.296
H20 4.969 -0.204 1.288
H21 2.919 -0.136 2.286
H22 0.520 -0.623 2.398
H23 -1.683 -0.146 1.755
H24 -3.250 1.119 0.508
H25 -1.984 2.133 0.690
H26 -2.375 0.139 -1.582
H27 -2.017 -2.777 -2.016
H28 -2.528 -1.614 -3.275
H29 -0.151 1.714 -1.117
H30 2.272 2.210 -1.238

SMILES: COc1ccc([C@@H](N)C(=O)NC[N+](=O)[O-])cc1

Positions:
C1 -0.138 -1.366 -3.435
C2 -0.070 -1.734 -2.286
C3 -0.015 -2.179 -0.938
C4 0.514 -1.457 0.059
O5 1.089 -0.257 -0.159
C6 1.284 0.534 1.015
C7 -0.009 0.984 1.634
C8 -0.370 0.555 2.849
S9 -0.982 2.212 0.832
C10 -0.967 1.709 -0.903
H11 -0.192 -1.043 -4.444
H12 -0.419 -3.152 -0.697
H13 0.514 -1.818 1.080
H14 1.859 -0.038 1.749
H15 1.874 1.385 0.684
H16 0.282 -0.095 3.417
H17 -1.299 0.866 3.304
H18 -1.373 0.709 -1.027
H19 0.029 1.755 -1.330
H20 -1.611 2.427 -1.406

SMILES: C#C/C=C\OCC(=C)SC

Positions:
C1 0.124 4.148 0.292
C2 0.739 3.062 -0.172
C3 0.046 2.045 -1.007
Br4 0.838 2.073 -2.820
S5 0.196 0.442 -0.221
C6 -0.785 -0.517 -1.297
C7 -1.018 -1.823 -1.083
C8 -0.487 -2.528 0.030
C9 -0.017 -3.109 0.981
C10 0.552 -3.811 2.126
H11 0.650 4.867 0.902
H12 -0.916 4.344 0.070
H13 1.783 2.872 0.044
H14 -0.997 2.299 -1.169
H15 -1.185 -0.013 -2.165
H16 -1.630 -2.365 -1.791
H17 0.921 -4.792 1.828
H18 -0.197 -3.951 2.903
H19 1.381 -3.248 2.547

SMILES: C=C[C@@H](Br)S/C=C\C#CC

Positions:
C1 -1.234 -3.771 0.330
C2 -0.859 -2.516 0.095
C3 -1.626 -1.306 0.542
C4 -0.803 -0.444 1.468
C5 -0.442 0.785 1.189
C6 -0.038 1.989 0.881
P7 1.551 2.359 0.068
C8 0.905 3.016 -1.524
C9 2.039 0.679 -0.474
H10 -2.148 -3.990 0.868
H11 -0.645 -4.609 -0.012
H12 0.065 -2.324 -0.442
H13 -2.538 -1.626 1.047
H14 -1.918 -0.708 -0.323
H15 -0.483 -0.887 2.405
H16 -0.637 2.846 1.175
H17 0.216 2.317 -1.999
H18 0.392 3.961 -1.349
H19 1.743 3.210 -2.194
H20 1.231 0.174 -1.004
H21 2.903 0.768 -1.133
H22 2.325 0.080 0.389

SMILES: C=CCC=C=CP(C)C